Vibrations of C=C(/C=C\S(C)(=O)=O)c1ccc(C#N)cc1, C12H11NO2S, calculated (gas phase, harmonic)

Harmonic vibrations (cm^-1): 21, 46, 56, 75, 105, 145, 155, 193, 210, 230, 255, 292, 335, 354, 384, 410, 430, 456, 482, 515, 544, 560, 571, 618, 654, 666, 708, 739, 763, 791, 807, 855, 857, 865, 957, 962, 976, 979, 982, 993, 995, 1038, 1120, 1133, 1169, 1201, 1216, 1224, 1291, 1317, 1338, 1348, 1372, 1398, 1435, 1457, 1460, 1464, 1546, 1600, 1658, 1661, 1665, 2282, 3062, 3135, 3160, 3166, 3180, 3183, 3197, 3197, 3211, 3213, 3265
Zero-point energy: 127.7 kcal/mol
Entropy at 298.15 K (vibrations below 60 cm^-1 counted as 60): 517.7 J/(mol K)
Rotational constants (GHz): 1.420, 0.200, 0.188